# Computed conformers (isolated molecules, atoms numbered as in the SMILES, hydrogens last, from a machine-learned potential, ±0.1 kcal/mol)

## C=C(CO/C=C/Cc1ccccc1)C1CC1

conformer: shape, energy above the lowest (kcal/mol)
- 1: C1-C2-C3-O4 -141°; C2-C3-O4-C5 74°; C3-O4-C5-C6 0°; C5-C6-C7-C8 118°; C6-C7-C8-C9 105°, 0.00
- 2: C1-C2-C3-O4 123°; C2-C3-O4-C5 178°; C3-O4-C5-C6 2°; C5-C6-C7-C8 119°; C6-C7-C8-C9 121°, 0.28
- 3: C1-C2-C3-O4 2°; C2-C3-O4-C5 179°; C3-O4-C5-C6 1°; C5-C6-C7-C8 118°; C6-C7-C8-C9 -62°, 0.36
- 4: C1-C2-C3-O4 -124°; C2-C3-O4-C5 -178°; C3-O4-C5-C6 -1°; C5-C6-C7-C8 -118°; C6-C7-C8-C9 -128°, 0.77
- 5: C1-C2-C3-O4 -124°; C2-C3-O4-C5 -177°; C3-O4-C5-C6 -1°; C5-C6-C7-C8 119°; C6-C7-C8-C9 121°, 0.80

## C=C(CO/C=C\Cc1ccccc1)C1CC1

- 1: C1-C2-C3-O4 9°; C2-C3-O4-C5 81°; C3-O4-C5-C6 -161°; C5-C6-C7-C8 124°; C6-C7-C8-C9 -39°, 0.00
- 2: C1-C2-C3-O4 127°; C2-C3-O4-C5 170°; C3-O4-C5-C6 176°; C5-C6-C7-C8 99°; C6-C7-C8-C9 -56°, 0.23
- 3: C1-C2-C3-O4 125°; C2-C3-O4-C5 165°; C3-O4-C5-C6 161°; C5-C6-C7-C8 99°; C6-C7-C8-C9 -65°, 0.38
- 4: C1-C2-C3-O4 0°; C2-C3-O4-C5 -174°; C3-O4-C5-C6 -161°; C5-C6-C7-C8 -100°; C6-C7-C8-C9 58°, 0.38
- 5: C1-C2-C3-O4 -127°; C2-C3-O4-C5 -177°; C3-O4-C5-C6 158°; C5-C6-C7-C8 98°; C6-C7-C8-C9 114°, 0.66

## C=C(CO/C=C\Cc1ccccc1)N(C)C

- 1: C1-C2-C3-O4 108°; C2-C3-O4-C5 -69°; C3-O4-C5-C6 161°; C5-C6-C7-C8 103°; C6-C7-C8-C9 -54°, 0.00
- 2: C1-C2-C3-O4 108°; C2-C3-O4-C5 -71°; C3-O4-C5-C6 -174°; C5-C6-C7-C8 -113°; C6-C7-C8-C9 -121°, 0.04
- 3: C1-C2-C3-O4 102°; C2-C3-O4-C5 -174°; C3-O4-C5-C6 -160°; C5-C6-C7-C8 -97°; C6-C7-C8-C9 -116°, 0.70
- 4: C1-C2-C3-O4 102°; C2-C3-O4-C5 179°; C3-O4-C5-C6 -165°; C5-C6-C7-C8 114°; C6-C7-C8-C9 -53°, 0.77
- 5: C1-C2-C3-O4 102°; C2-C3-O4-C5 179°; C3-O4-C5-C6 -161°; C5-C6-C7-C8 121°; C6-C7-C8-C9 111°, 0.85

## C=C(CO/C=C\Cc1ccccc1)OC(C)=O

- 1: C1-C2-C3-O4 128°; C2-C3-O4-C5 100°; C3-O4-C5-C6 -157°; C5-C6-C7-C8 94°; C6-C7-C8-C9 -97°, 0.00
- 2: C1-C2-C3-O4 126°; C2-C3-O4-C5 95°; C3-O4-C5-C6 -158°; C5-C6-C7-C8 111°; C6-C7-C8-C9 103°, 0.25
- 3: C1-C2-C3-O4 134°; C2-C3-O4-C5 -68°; C3-O4-C5-C6 152°; C5-C6-C7-C8 -119°; C6-C7-C8-C9 40°, 0.27
- 4: C1-C2-C3-O4 -137°; C2-C3-O4-C5 -172°; C3-O4-C5-C6 163°; C5-C6-C7-C8 -103°; C6-C7-C8-C9 -139°, 1.09
- 5: C1-C2-C3-O4 133°; C2-C3-O4-C5 -52°; C3-O4-C5-C6 172°; C5-C6-C7-C8 -84°; C6-C7-C8-C9 -79°, 1.73

## C=C(CO/C=C/Cl)C(=O)O

- 1: C1-C2-C3-O4 0°; C2-C3-O4-C5 -179°; C3-O4-C5-C6 0°; C1-C2-C8-O9 180°; C2-C8-O10-H17 180°, 0.00
- 2: C1-C2-C3-O4 6°; C2-C3-O4-C5 81°; C3-O4-C5-C6 -6°; C1-C2-C8-O9 -177°; C2-C8-O10-H17 -180°, 0.87
- 3: C1-C2-C3-O4 -1°; C2-C3-O4-C5 179°; C3-O4-C5-C6 1°; C1-C2-C8-O9 0°; C2-C8-O10-H17 -180°, 0.88
- 4: C1-C2-C3-O4 107°; C2-C3-O4-C5 176°; C3-O4-C5-C6 1°; C1-C2-C8-O9 168°; C2-C8-O10-H17 179°, 1.53
- 5: C1-C2-C3-O4 4°; C2-C3-O4-C5 82°; C3-O4-C5-C6 -7°; C1-C2-C8-O9 0°; C2-C8-O10-H17 -180°, 1.70

## C=C(CO/C=C/Cl)[S@@](C)=O

- 1: C1-C2-C3-O4 125°; C2-C3-O4-C5 179°; C3-O4-C5-C6 1°; C1-C2-S8-C9 -106°, 0.00
- 2: C1-C2-C3-O4 133°; C2-C3-O4-C5 -76°; C3-O4-C5-C6 5°; C1-C2-S8-C9 -110°, 0.35
- 3: C1-C2-C3-O4 -148°; C2-C3-O4-C5 73°; C3-O4-C5-C6 -1°; C1-C2-S8-C9 -120°, 0.53
- 4: C1-C2-C3-O4 -139°; C2-C3-O4-C5 -177°; C3-O4-C5-C6 -1°; C1-C2-S8-C9 -122°, 0.61
- 5: C1-C2-C3-O4 -6°; C2-C3-O4-C5 179°; C3-O4-C5-C6 0°; C1-C2-S8-C9 99°, 0.89